Geometry (computed, gas phase, Å, at the energy minimum):

C=C[C@@H](N/C=C\COC)C(F)F, C8H13F2NO:

25
C8H13F2NO
H -3.3466 0.7750 -1.2823
H -2.1711 -1.3387 -0.3183
H 2.0493 -2.4544 0.9384
F -1.4622 1.5698 0.9817
H 1.2099 0.5534 1.9848
H 3.5511 -0.5880 0.6280
H -0.7457 0.3893 -2.8577
H -2.2716 1.2928 -3.3915
H 2.8661 1.1982 2.0189
O 2.1158 0.8092 0.1310
C -2.3382 0.4355 -1.4801
F -3.2902 0.3891 1.2116
C 1.6676 -1.5839 0.4260
C -1.6950 -0.3545 -0.3752
N -0.2823 -0.5532 -0.5842
C -1.9544 0.3042 0.9737
H -1.4928 -0.2393 1.7982
C 2.6390 -0.5092 0.0277
C 1.9188 1.2081 1.4724
H 2.9228 -0.6140 -1.0211
C -1.7495 0.7224 -2.6378
H 1.5226 2.2188 1.4488
H 0.2555 0.3029 -0.6427
C 0.3590 -1.5527 0.1310
H -0.2779 -2.3808 0.4187

Rotational constants (GHz): 1.283, 0.583, 0.524

C=C[C@@H](N/C=C/COC)[Si](C)(C)C, C10H21NOSi:

34
C10H21NOSi
H -1.0176 -1.2245 0.7984
H -2.8743 2.4074 -1.6148
H 1.8630 1.0387 0.9677
H -3.6302 -0.1439 0.0570
H 5.2998 -1.4624 0.2882
H 2.9087 -1.1354 2.8937
C 4.3301 -1.4540 0.7779
C -1.3745 1.5910 1.9551
H -1.0217 2.6620 0.1985
H -0.1338 -0.3721 -3.3240
C 3.0749 -0.2090 2.3285
H -4.0368 -0.8312 -1.5151
H -1.5009 2.3519 -2.7230
N -0.2228 -0.6801 0.5110
C -0.9514 -0.9027 -2.8337
H 3.2500 0.5965 3.0405
Si -1.7814 0.1781 -1.5618
H 0.9239 -1.7388 1.8698
O 4.2913 -0.3094 1.5973
H -0.5380 -1.7978 -2.3681
C 0.8849 -0.7967 1.3329
H -1.3325 0.6486 2.4845
C -3.2328 -0.7088 -0.7878
H -1.7205 2.4561 2.5010
C -0.9845 1.6925 0.6852
H -3.0220 1.5844 -3.1668
H 3.5418 -1.4395 0.0218
H 4.2219 -2.3667 1.3747
C -2.3455 1.7810 -2.3336
H 0.3885 0.8677 -0.7056
C 1.8854 0.0831 1.4760
H -2.9629 -1.7064 -0.4367
C -0.5241 0.5559 -0.1831
H -1.6560 -1.2156 -3.6058

Rotational constants (GHz): 1.121, 0.315, 0.282